Calculated positions (Å), displacements from the relaxed shape (Å), forces (eV/Å, ±0.009) and work on the way back, half of force times distance (eV), a distorted molecule. Atoms in the order of the SMILES, hydrogens last

CS/C=C\[C@H]1C[C@@H]1Cc1ccccc1

atom x y z dx dy dz Fx Fy Fz work
C1 -3.754 -0.282 2.761 0.023 0.023 0.019 -1.638 -0.624 -0.489 0.031
S2 -2.350 -0.420 1.638 0.004 -0.002 -0.003 -0.250 -0.406 0.169 0.000
C3 -1.987 1.270 1.480 -0.004 -0.018 -0.008 0.137 -0.391 0.082 -0.003
C4 -1.408 1.809 0.418 0.027 -0.032 0.020 0.284 1.150 -0.932 0.024
C5 -1.096 1.120 -0.845 0.035 -0.010 0.005 -1.358 -0.525 0.991 0.019
C6 -0.921 1.902 -2.117 0.028 -0.004 0.018 -1.416 0.066 -1.270 0.031
C7 0.215 1.309 -1.469 -0.022 0.034 0.007 3.090 -1.294 0.095 0.056
C8 0.903 0.098 -2.088 0.005 0.036 -0.004 -0.125 -0.777 0.301 0.015
C9 1.689 -0.754 -1.070 0.026 -0.022 -0.013 -2.186 0.468 -0.188 0.032
C10 3.065 -0.688 -0.982 0.013 -0.040 0.002 0.350 0.920 -0.944 0.017
C11 3.760 -1.329 -0.008 0.001 0.012 -0.003 1.345 -1.150 1.788 0.009
C12 3.071 -2.111 0.951 -0.008 0.016 0.033 0.533 0.415 -0.916 0.014
C13 1.707 -2.220 0.856 0.015 -0.002 0.002 -2.170 -0.011 0.065 0.016
C14 0.961 -1.518 -0.148 -0.031 0.009 -0.021 4.781 -0.418 0.859 0.085
H15 -4.640 0.207 2.244 -0.041 -0.009 -0.014 1.257 -0.220 0.768 0.030
H16 -3.481 0.193 3.708 0.022 -0.008 0.043 -0.120 0.068 -0.313 0.008
H17 -4.125 -1.314 2.979 -0.044 0.009 0.006 0.577 0.698 -0.102 0.010
H18 -2.147 1.836 2.365 0.016 -0.049 -0.009 -0.176 0.501 0.535 0.016
H19 -1.162 2.885 0.436 0.011 -0.007 -0.008 -0.073 -0.562 0.172 -0.001
H20 -1.577 0.141 -0.929 0.008 -0.011 0.017 0.329 0.284 -0.124 0.001
H21 -1.036 2.953 -2.074 0.016 -0.027 0.010 -0.164 0.851 0.097 0.012
H22 -1.312 1.454 -3.033 0.010 0.002 0.008 0.212 0.091 0.333 -0.002
H23 0.932 1.944 -0.955 0.022 -0.002 0.002 -0.293 0.152 0.026 0.003
H24 0.112 -0.511 -2.557 -0.017 0.051 -0.012 0.251 0.026 0.179 0.003
H25 1.566 0.381 -2.895 -0.010 0.007 -0.013 0.218 0.296 -0.172 -0.001
H26 3.601 -0.073 -1.695 0.015 -0.035 0.007 -0.025 -0.017 -0.052 0.000
H27 4.873 -1.262 0.084 0.037 0.005 0.049 -1.156 0.043 -0.290 0.028
H28 3.611 -2.652 1.704 -0.015 0.012 0.023 0.155 -0.053 0.232 -0.001
H29 1.126 -2.831 1.592 -0.029 -0.006 0.023 0.689 0.570 -0.721 0.020
H30 -0.043 -1.616 -0.174 0.044 -0.012 -0.009 -3.059 -0.149 -0.178 0.066

Sum of the work: 0.538 eV. Energy above the relaxed shape: 0.529 eV